Cross cut from germanium, Ge62H90, heated, 1.5 ps at each temperature, computed:

temperature (K)  bonds left from before heating  pieces  outcome
300              100%                            1       holds its shape
700              100%                            1       holds its shape
1100             100%                            1       bends but holds
1600             100%                            1       holds its shape
2200             100%                            1       holds its shape